Deprotonation enthalpies (calculated, gas phase, 298.15 K, machine-learned potential, ±0.02 eV)

CN(CC=O)C1CCNCC1

ion formed: atom, deprotonation enthalpy (eV)
CN([CH-]C=O)C1CCNCC1: C, 15.603
CN(CC=O)C1CC[N-]CC1: N, 16.633

CC(=O)OCCCN

[CH2-]C(=O)OCCCN: C, 15.877
CC(=O)OCCC[NH-]: N, 16.967

CC(=O)Nc1cccc2ccc(C)cc12

CC(=O)[N-]c1cccc2ccc(C)cc12: N, 14.924
[CH2-]C(=O)Nc1cccc2ccc(C)cc12: C, 15.858

COC(=O)CCCCC#N

COC(=O)[CH-]CCCC#N: C, 15.613
COC(=O)CCC[CH-]C#N: C, 16.083

NNc1ccccc1C#CC1CCCCc2occc21

N[N-]c1ccccc1C#CC1CCCCc2occc21: N, 15.415
[NH-]Nc1ccccc1C#CC1CCCCc2occc21: N, 16.304